Calculated conformers of O=C(COC[C@H]1CCC[C@H]2CCCS[C@H]21)N[C@H]1CO1 (gas phase, atoms numbered as in the SMILES, hydrogens last, ±0.4 kJ/mol)

{"conformer": "1", "shape": "O1-C2-C3-O4 -180°; C2-C3-O4-C5 -167°; C3-O4-C5-C6 160°; O4-C5-C6-C7 -180°; O1-C2-N16-C17 -8°; C5 on C6 equatorial; C11 on C10 equatorial; S14 on C15 axial; C9 on C10 axial; C6 on C15 equatorial", "relative_energy_kj_per_mol": 0.00}
{"conformer": "2", "shape": "O1-C2-C3-O4 175°; C2-C3-O4-C5 175°; C3-O4-C5-C6 -180°; O4-C5-C6-C7 66°; O1-C2-N16-C17 -5°; C5 on C6 equatorial; C11 on C10 equatorial; S14 on C15 axial; C9 on C10 axial; C6 on C15 equatorial", "relative_energy_kj_per_mol": 2.36}
{"conformer": "3", "shape": "O1-C2-C3-O4 -166°; C2-C3-O4-C5 83°; C3-O4-C5-C6 84°; O4-C5-C6-C7 65°; O1-C2-N16-C17 1°; C5 on C6 equatorial; C11 on C10 equatorial; S14 on C15 axial; C9 on C10 axial; C6 on C15 equatorial", "relative_energy_kj_per_mol": 12.72}
{"conformer": "4", "shape": "O1-C2-C3-O4 180°; C2-C3-O4-C5 180°; C3-O4-C5-C6 177°; O4-C5-C6-C7 62°; O1-C2-N16-C17 -6°; C5 on C6 axial; C11 on C10 axial; S14 on C15 equatorial; C9 on C10 equatorial; C6 on C15 axial", "relative_energy_kj_per_mol": 20.48}
{"conformer": "5", "shape": "O1-C2-C3-O4 3°; C2-C3-O4-C5 76°; C3-O4-C5-C6 -167°; O4-C5-C6-C7 70°; O1-C2-N16-C17 -8°; C5 on C6 equatorial; C11 on C10 equatorial; S14 on C15 axial; C9 on C10 axial; C6 on C15 equatorial", "relative_energy_kj_per_mol": 20.64}